# Proton affinities, computed (isolated molecules, 298.15 K, from a machine-learned potential, ±0.019 eV)

## N#CN1CCCO1

ion formed: atom, proton affinity (eV)
[NH+]#CN1CCCO1: N, 8.723
N#C[NH+]1CCCO1: N, 8.151
N#CN1CCC[OH+]1: O, 7.712

## NN1CCCO1

N[NH+]1CCCO1: N, 9.315
[NH3+]N1CCCO1: N, 9.038

## O=C(O)N1CCCO1

OC(=[OH+])N1CCCO1: O, 9.047
O=C(O)N1CCC[OH+]1: O, 8.318
O=C([OH2+])N1CCCO1: O, 7.705

## O=CN1CCCO1

[OH+]=CN1CCCO1: O, 9.247

## OB(O)N1CCCO1

OB(O)[NH+]1CCCO1: N, 9.274
OB(O)N1CCC[OH+]1: O, 8.435
OB([OH2+])N1CCCO1: O, 8.259

## SN1CCCO1

S[NH+]1CCCO1: N, 9.101
[SH2+]N1CCCO1: S, 8.110